Computed conformers (gas phase, atoms numbered as in the SMILES, hydrogens last, ±0.1 kcal/mol):

**N#CCC[C@H]1CO1**

conformer: shape | relative energy (kcal/mol)
1: C2-C3-C4-C5 -64°; C3-C4-C5-C6 -141° | 0.00
2: C2-C3-C4-C5 -180°; C3-C4-C5-C6 -140° | 0.29
3: C2-C3-C4-C5 -63°; C3-C4-C5-C6 93° | 0.54
4: C2-C3-C4-C5 60°; C3-C4-C5-C6 91° | 1.00
5: C2-C3-C4-C5 179°; C3-C4-C5-C6 92° | 1.34

**N#CCC[SiH3]**

1: C2-C3-C4-Si5 -180° | 0.00
2: C2-C3-C4-Si5 64° | 0.42

**N#CCCc1ccc(C#N)cc1**

1: C2-C3-C4-C5 -65°; C3-C4-C5-C6 -89° | 0.00
2: C2-C3-C4-C5 180°; C3-C4-C5-C6 88° | 0.31

**N#CCCc1ccc([N+](=O)[O-])cc1**

1: C2-C3-C4-C5 -64°; C3-C4-C5-C6 -88°; C7-C8-N9-O10 -178° | 0.00
2: C2-C3-C4-C5 -180°; C3-C4-C5-C6 -90°; C7-C8-N9-O10 -180° | 0.30
3: C2-C3-C4-C5 -180°; C3-C4-C5-C6 -1°; C7-C8-N9-O10 0° | 1.51
4: C2-C3-C4-C5 70°; C3-C4-C5-C6 -8°; C7-C8-N9-O10 -1° | 1.60

**N#Cc1ccc([C@H](C#N)CB(O)O)cc1**

1: C5-C6-C7-C8 -159°; C6-C7-C10-B11 61°; C7-C10-B11-O12 -130°; C10-B11-O12-H21 -178°; C10-B11-O13-H22 1° | 0.00
2: C5-C6-C7-C8 -163°; C6-C7-C10-B11 65°; C7-C10-B11-O12 -1°; C10-B11-O12-H21 179°; C10-B11-O13-H22 0° | 2.12
3: C5-C6-C7-C8 -154°; C6-C7-C10-B11 -174°; C7-C10-B11-O12 28°; C10-B11-O12-H21 -179°; C10-B11-O13-H22 -178° | 2.93
4: C5-C6-C7-C8 -165°; C6-C7-C10-B11 64°; C7-C10-B11-O12 4°; C10-B11-O12-H21 178°; C10-B11-O13-H22 -179° | 3.81
5: C5-C6-C7-C8 14°; C6-C7-C10-B11 63°; C7-C10-B11-O12 -174°; C10-B11-O12-H21 -179°; C10-B11-O13-H22 178° | 3.82

**N#Cc1ccc([C@H](C#N)CCCl)cc1**

1: C5-C6-C7-C8 -141°; C6-C7-C10-C11 -59°; C7-C10-C11-Cl12 -61° | 0.00
2: C5-C6-C7-C8 -157°; C6-C7-C10-C11 -176°; C7-C10-C11-Cl12 64° | 0.05
3: C5-C6-C7-C8 20°; C6-C7-C10-C11 64°; C7-C10-C11-Cl12 -179° | 1.59
4: C5-C6-C7-C8 29°; C6-C7-C10-C11 -177°; C7-C10-C11-Cl12 177° | 1.65
5: C5-C6-C7-C8 49°; C6-C7-C10-C11 -62°; C7-C10-C11-Cl12 -179° | 2.28